Geometry and vibrations of CC(=O)NCC(=O)O/N=C\C(F)F, C6H8F2N2O3, calculated (isolated molecules, Å, at the energy minimum)

21
CC(=O)NCC(=O)O/N=C\C(F)F
C 2.016 -1.713 -0.406
C 0.714 -1.455 0.301
O -0.363 -1.790 -0.162
N 0.806 -0.807 1.495
C -0.376 -0.400 2.205
C -1.107 0.816 1.660
O -1.983 1.382 2.236
O -0.652 1.116 0.412
N -1.315 2.226 -0.167
C -1.277 2.093 -1.433
C -0.709 0.905 -2.164
F 0.649 0.993 -2.196
F -1.147 0.951 -3.444
H 2.883 -1.574 0.236
H 2.007 -2.728 -0.792
H 2.086 -1.029 -1.251
H 1.694 -0.431 1.771
H -0.134 -0.191 3.244
H -1.099 -1.214 2.184
H -1.711 2.899 -2.009
H -0.979 -0.050 -1.719

Vibrational wavenumbers, cm⁻¹: 23, 36, 62, 69, 78, 90, 112, 152, 217, 266, 283, 312, 371, 428, 431, 504, 512, 550, 617, 628, 639, 668, 716, 865, 898, 922, 957, 1004, 1056, 1063, 1076, 1132, 1145, 1147, 1226, 1281, 1306, 1319, 1380, 1402, 1408, 1419, 1450, 1482, 1496, 1556, 1701, 1748, 1848, 3058, 3082, 3129, 3139, 3145, 3158, 3204, 3664
Zero-point energy: 399 kJ/mol
Entropy at 298.15 K (vibrations below 60 cm^-1 counted as 60): 494.8 J/(mol K)
Rotational constants (GHz): 0.935, 0.683, 0.445